**Bracelet cut from silicon carbide, C25H86Si25, heated, 1.5 ps at each temperature, calculated**

temperature (K),bonds left from before heating,pieces,outcome
300,100%,1,holds its shape
700,100%,1,bends but holds
1100,100%,1,bends but holds
1600,100%,1,bends but holds
2200,100%,1,bends but holds

* * *

**Dumbbell cut from germanium, Ge30H42, heated, 1.5 ps at each temperature**

temperature (K)  bonds left from before heating  pieces  outcome
300              100%                            1       holds its shape
700              100%                            1       holds its shape
1100             100%                            1       bends but holds
1600             100%                            1       bends but holds
2200             98%                             1       bends but holds

* * *

**Giraffe cut from silicon, H88Si74, heated, 1.5 ps at each temperature**

| temperature (K) | bonds left from before heating | pieces | outcome |
| --- | --- | --- | --- |
| 300 | 100% | 1 | holds its shape |
| 700 | 100% | 1 | holds its shape |
| 1100 | 100% | 1 | holds its shape |
| 1600 | 100% | 1 | holds its shape |
| 2200 | 97% | 2 | loses a piece |

Pieces at the end of 2200 K: H87Si74 and H

* * *

**Ladder cut from gold, Au46**

Root-mean-square spreads of the atoms along three axes (Å): as cut 5.1 × 3.7 × 1.0, relaxed 3.7 × 3.0 × 1.4

Energy released: 22.4 eV, error not measured

* * *

**Skateboard cut from calcium oxide, Ca18O18**

Root-mean-square spreads of the atoms along three axes (Å): as cut 4.7 × 3.2 × 1.5, relaxed 2.9 × 2.6 × 1.5

Energy released: 30.9 eV, ±2%

As cut (Å):
Ca (-7.05, 0.01, 2.37); Ca (-4.69, -7.04, -2.35); O (-4.72, -7.08, -0.01); O (-4.70, -4.70, -2.35); Ca (-4.69, -4.73, -0.03); O (-4.71, -2.36, -0.03); Ca (-4.71, -2.38, 2.32); O (-4.71, 0.02, 2.37); Ca (-4.68, 2.34, -2.33); O (-4.70, 2.37, 0.03); Ca (-4.72, 2.36, 2.37); O (-4.70, 4.71, -2.39); Ca (-4.69, 4.74, -0.03); Ca (-2.33, -7.05, 0.01); O (-2.31, -4.71, -0.04); O (-2.38, -2.34, 2.36); Ca (-2.37, 0.02, 2.33); Ca (-2.31, 2.35, 0.02); O (-2.34, 2.33, 2.35); O (-2.38, 4.71, 0.02); Ca (0.02, -2.38, 2.38); O (-0.01, 0.01, 2.37); Ca (-0.00, 2.36, 2.39); O (2.33, -2.34, 2.39); Ca (2.33, -0.04, 2.35); O (2.34, 2.33, 2.37); Ca (4.72, -2.33, 2.34); O (4.70, -0.01, 2.34); O (4.66, 2.34, -0.03); Ca (4.69, 2.38, 2.36); Ca (4.72, 4.69, -0.01); O (7.07, -2.36, 2.35); Ca (7.06, 0.00, 2.34); Ca (7.05, 2.32, 0.01); O (7.05, 2.35, 2.37); O (7.02, 4.71, -0.00)

Relaxed (Å):
Ca (-4.94, -0.00, 1.58); Ca (0.36, -1.21, -1.00); O (-0.11, -3.44, -0.15); O (-0.91, -0.53, 0.76); Ca (-2.14, -2.34, 0.76); O (-4.17, -1.95, 1.59); Ca (-3.85, -3.13, 3.37); O (-4.11, 1.05, 3.18); Ca (-3.62, 2.71, -0.92); O (-2.63, 3.33, 0.92); Ca (-3.18, 2.96, 3.00); O (-2.09, 3.55, -2.01); Ca (-1.16, 4.48, -0.33); Ca (-0.36, -4.75, 1.57); O (-1.99, -3.85, 2.51); O (-2.68, -2.07, 4.76); Ca (-2.33, 0.01, 4.14); Ca (-0.77, 1.71, 1.29); O (-1.32, 2.09, 3.62); O (0.31, 2.99, -0.21); Ca (-0.67, -2.79, 4.20); O (-0.07, -0.65, 4.14); Ca (0.66, 1.40, 4.12); O (1.03, -3.45, 2.59); Ca (0.94, -1.00, 2.13); O (1.36, 1.20, 2.11); Ca (2.10, -3.44, 0.59); O (2.25, -1.32, 0.28); O (1.01, 0.56, -2.01); Ca (2.06, 1.58, -0.07); Ca (-0.03, 2.53, -2.51); O (4.15, -3.17, -0.40); Ca (4.23, -0.88, -0.47); Ca (2.83, 1.37, -3.11); O (3.95, 1.03, -1.20); O (1.74, 3.04, -3.52)

* * *

**Stick-man cut from silver, Ag32**

Root-mean-square spreads of the atoms along three axes (Å): as cut 6.5 × 2.5 × 1.2, relaxed 3.0 × 2.0 × 1.7

Energy released: 16.3 eV, error not measured